Calculated reaction thermochemistry (isolated molecules, 298.15 K, machine-learned potential, ±3 kJ/mol):

reaction: heat of reaction (kJ/mol); ΔG (kJ/mol)
CC(C)(C)c1cccc(NCBr)c1 + C ⇌ CC + CC(C)c1cccc(NCBr)c1: 15.9; 8.6
C#CCNC(=O)CC(C)C + C ⇌ C#CC + CNC(=O)CC(C)C: 4.3; -3.2
CNC(=O)c1cccc(OC)c1 + ClCl ⇌ CNC(=O)c1cccc(OCCl)c1 + Cl: -124.0; -121.0
CC(=O)OCNC(=O)OCC(F)(F)F + C ⇌ CC(F)(F)F + COC(=O)NCOC(C)=O: -4.6; -14.0
CS(=O)(=O)c1cnc(S(C)(=O)=O)nc1 + O[N+](=O)[O-] ⇌ CS(=O)(=O)c1ncc(S(C)(=O)=O)c([N+](=O)[O-])n1 + O: -85.4; -78.0
COC(=O)CC=Cc1cccc(OC(C)=O)c1 + Br ⇌ COC(=O)CC(Br)Cc1cccc(OC(C)=O)c1: -69.8; -23.3
OB(O)C1=CC1 + O ⇌ OB(O)C1(O)CC1: -133.9; -82.7